Bond dissociation enthalpies, calculated (isolated molecules, 298.15 K, ±0.5 kcal/mol)

**C=CCOC(=O)OCO**

bond	radicals formed	bond dissociation enthalpy (kcal/mol)
C-O	[CH2]C=C (allyl radical) + [O]C(=O)OCO	75.9
C-H	C=C[CH]OC(=O)OCO + [H] (hydrogen atom)	83.7
C-O	C=CCOC([O])=O + [CH2]O	93.6
C-H	C=CCOC(=O)O[CH]O + [H] (hydrogen atom)	98.4
C-C	[CH]=C (vinyl radical) + [CH2]OC(=O)OCO	100.1
C-O	[CH2]OC(=O)OCC=C + [OH] (hydroxyl radical)	101.4
C-O	C=CCO[C]=O + [O]CO	101.5
C-O	C=CC[O] + O=[C]OCO	103.6
O-H	C=CCOC(=O)OC[O] + [H] (hydrogen atom)	107.5
C-H	C=[C]COC(=O)OCO + [H] (hydrogen atom)	110.0
C-H	[CH]=CCOC(=O)OCO + [H] (hydrogen atom)	111.4

**N#CCC(O)CS**

bond	radicals formed	bond dissociation enthalpy (kcal/mol)
C-S	[CH2]C(O)CC#N + [SH] (sulfanyl radical)	77.0
C-C	[CH2]C#N + O[CH]CS	79.5
C-C	N#CC[CH]O + [CH2]S	83.3
S-H	N#CCC(O)C[S] + [H] (hydrogen atom)	87.6
C-H	N#C[CH]C(O)CS + [H] (hydrogen atom)	94.3
C-H	N#CC[C](O)CS + [H] (hydrogen atom)	94.5
C-H	N#CCC(O)[CH]S + [H] (hydrogen atom)	95.0
C-O	N#CC[CH]CS + [OH] (hydroxyl radical)	96.8
O-H	N#CCC([O])CS + [H] (hydrogen atom)	109.0
C-C	[C]#N + [CH2]C(O)CS	121.6